Tautomeric equilibria (calculated, gas phase, 298.15 K, ±0.018 eV):

| tautomer A | tautomer B | ΔH (A to B) (eV) | ΔG (A to B) (eV) |
| --- | --- | --- | --- |
| C=C(O)C=CC(C)(C)C | CC(=O)C=CC(C)(C)C | -0.462 | -0.483 |